Isomers (calculated, isolated molecules, 298.15 K)

C15H17N3O3S (±0.3 kcal/mol):

isomer: ΔH relative to the lowest isomer listed (kcal/mol)
CN(C)/C(=N\c1ccc(O)cc1)c1ccc(S(N)(=O)=O)cc1: 4.4
CN(C)/C(=N/c1ccc(O)cc1)c1ccc(S(N)(=O)=O)cc1: 0.0

C17H26BrNO3S (±0.3 kcal/mol):

O=C(O[C@@H]1C[C@H]2CCCS[C@@H]2[C@@H](Br)C1)[C@]12CCN[C@@H]1CCOC2: 5.2
O=C(O[C@@H]1C[C@@H]2CCCS[C@@H]2[C@@H](Br)C1)[C@]12CCN[C@@H]1CCOC2: 4.0
O=C(O[C@@H]1C[C@@H]2CCCS[C@H]2[C@H](Br)C1)[C@]12CCN[C@H]1CCOC2: 0.5
O=C(O[C@@H]1C[C@@H]2CCCS[C@H]2[C@H](Br)C1)[C@]12CCN[C@@H]1CCOC2: 0.0

C17H19N (±0.3 kcal/mol):

c1ccc2c(C[C@@]34CC[C@H]3CNC4)cccc2c1: 26.5
c1ccc2c(C[C@@]34CC[C@@H]3CNC4)cccc2c1: 0.0

C6H9ClO (±0.18 kcal/mol):

CCCC(=O)/C=C\Cl: 2.4
CCCC(=O)/C=C/Cl: 0.0

C8H12N2O (±0.2 kcal/mol):

CN(C)C/C=C\C(=O)CC#N: 0.7
CN(C)C/C=C/C(=O)CC#N: 0.0

C8H14N4OS (±0.2 kcal/mol):

NN[C@@H]1CCC[C@@H]1Oc1c[nH]c(S)n1: 0.7
NN[C@@H]1CCC[C@H]1Oc1c[nH]c(S)n1: 0.0

C13H19N5O3 (±0.9 kcal/mol):

CC(=O)N(C)C1(OC/C(=N\O)NCc2cncnc2)CC1: 70.6
C#CC1([C@@](C)(CC)n2nnnc2OC(=O)O)CCNCC1: 69.9
O=C(COc1ncn[nH]1)NC(=O)[C@@H]1C[C@@H]2CCCC[C@@H]2N1: 0.0

C10H11NO (±0.2 kcal/mol):

Cc1ccc(/C=N\CC=O)cc1: 5.1
Cc1ccc(/C=N/CC=O)cc1: 0.0